## Computed enthalpies of homolysis (gas phase, 298.15 K, machine-learned potential, ±0.02 eV)

### C=Cc1cc(-c2ccccc2)[nH]n1

| bond | radicals formed | enthalpy of homolysis (eV) |
| --- | --- | --- |
| N-H | C=CC1=N[N]C(c2ccccc2)=C1 + [H] (hydrogen atom) | 4.162 |
| C-H | C=[C]c1cc(-c2ccccc2)[nH]n1 + [H] (hydrogen atom) | 4.663 |
| C-H | [CH]=Cc1cc(-c2ccccc2)[nH]n1 + [H] (hydrogen atom) | 4.833 |
| C-H | C=Cc1cc(-c2[c]cccc2)[nH]n1 + [H] (hydrogen atom) | 4.850 |
| C-H | C=Cc1cc(-c2c[c]ccc2)[nH]n1 + [H] (hydrogen atom) | 4.891 |
| C-H | C=Cc1cc(-c2cc[c]cc2)[nH]n1 + [H] (hydrogen atom) | 4.904 |
| C-H | C=Cc1[c]c(-c2ccccc2)[nH]n1 + [H] (hydrogen atom) | 5.211 |
| C-C | [CH]=C (vinyl radical) + [c]1cc(-c2ccccc2)[nH]n1 | 5.301 |
| C-C | C=Cc1c[c][nH]n1 + [c]1ccccc1 (phenyl radical) | 5.445 |

### C=Cc1cc(Br)[nH]n1

| bond | radicals formed | enthalpy of homolysis (eV) |
| --- | --- | --- |
| C-Br | C=Cc1c[c][nH]n1 + [Br] (bromine atom) | 3.723 |
| N-H | C=CC1=N[N]C(Br)=C1 + [H] (hydrogen atom) | 4.271 |
| C-H | C=[C]c1cc(Br)[nH]n1 + [H] (hydrogen atom) | 4.675 |
| C-H | [CH]=Cc1cc(Br)[nH]n1 + [H] (hydrogen atom) | 4.837 |
| C-H | C=Cc1[c]c(Br)[nH]n1 + [H] (hydrogen atom) | 5.262 |
| C-C | [CH]=C (vinyl radical) + Brc1c[c]n[nH]1 | 5.298 |

### C=Cc1cc(C(=O)OC)n[nH]1

| bond | radicals formed | enthalpy of homolysis (eV) |
| --- | --- | --- |
| C-O | C=Cc1cc(C([O])=O)n[nH]1 + [CH3] (methyl radical) | 3.814 |
| C-H | [CH2]OC(=O)c1cc(C=C)[nH]n1 + [H] (hydrogen atom) | 4.303 |
| C-O | C=Cc1cc([C]=O)n[nH]1 + C[O] (methoxy radical) | 4.328 |
| N-H | C=CC1=CC(C(=O)OC)=N[N]1 + [H] (hydrogen atom) | 4.406 |
| C-H | C=[C]c1cc(C(=O)OC)n[nH]1 + [H] (hydrogen atom) | 4.561 |
| C-C | C=Cc1c[c]n[nH]1 + CO[C]=O | 4.809 |
| C-H | [CH]=Cc1cc(C(=O)OC)n[nH]1 + [H] (hydrogen atom) | 4.809 |
| C-H | C=Cc1[c]c(C(=O)OC)n[nH]1 + [H] (hydrogen atom) | 5.293 |
| C-C | [CH]=C (vinyl radical) + COC(=O)c1c[c][nH]n1 | 5.382 |

### C=Cc1cc(C(C)(C)C)n[nH]1

| bond | radicals formed | enthalpy of homolysis (eV) |
| --- | --- | --- |
| C-C | C=Cc1cc([C](C)C)n[nH]1 + [CH3] (methyl radical) | 3.363 |
| N-H | C=CC1=CC(C(C)(C)C)=N[N]1 + [H] (hydrogen atom) | 4.242 |
| C-H | [CH2]C(C)(C)c1cc(C=C)[nH]n1 + [H] (hydrogen atom) | 4.443 |
| C-H | C=[C]c1cc(C(C)(C)C)n[nH]1 + [H] (hydrogen atom) | 4.528 |
| C-C | C=Cc1c[c]n[nH]1 + C[C](C)C (tert-butyl radical) | 4.589 |
| C-H | [CH]=Cc1cc(C(C)(C)C)n[nH]1 + [H] (hydrogen atom) | 4.810 |
| C-H | C=Cc1[c]c(C(C)(C)C)n[nH]1 + [H] (hydrogen atom) | 5.202 |
| C-C | [CH]=C (vinyl radical) + CC(C)(C)c1c[c][nH]n1 | 5.349 |

### C=Cc1cc(C(F)(F)F)[nH]n1

| bond | radicals formed | enthalpy of homolysis (eV) |
| --- | --- | --- |
| N-H | C=CC1=N[N]C(C(F)(F)F)=C1 + [H] (hydrogen atom) | 4.445 |
| C-H | C=[C]c1cc(C(F)(F)F)[nH]n1 + [H] (hydrogen atom) | 4.684 |
| C-H | [CH]=Cc1cc(C(F)(F)F)[nH]n1 + [H] (hydrogen atom) | 4.837 |
| C-C | C=Cc1c[c][nH]n1 + F[C](F)F | 4.959 |
| C-F | C=Cc1cc([C](F)F)[nH]n1 + [F] (fluorine atom) | 5.181 |
| C-H | C=Cc1[c]c(C(F)(F)F)[nH]n1 + [H] (hydrogen atom) | 5.258 |
| C-C | [CH]=C (vinyl radical) + FC(F)(F)c1c[c]n[nH]1 | 5.328 |